Calculated reaction energies (isolated molecules, 298.15 K, from a machine-learned potential, ±0.5 kcal/mol)

reaction	type	ΔH (kcal/mol)	Gibbs energy of reaction (kcal/mol)	log10 K
NCC(=O)CO + C (methane) → CC(=O)CN + CO (methanol)	exchange of groups with methane	6.1	3.5	-2.6